Computed conformers (isolated molecules, atoms numbered as in the SMILES, hydrogens last, machine-learned potential, ±0.1 kcal/mol):

CC(=O)OC[C@@H](C(=O)O)C(F)(F)F

conformer,shape,ΔE (kcal/mol)
1,C1-C2-O4-C5 179°; C2-O4-C5-C6 81°; O4-C5-C6-C7 62°; C5-C6-C7-O8 47°; C6-C7-O9-H20 -179°,0.00
2,C1-C2-O4-C5 179°; C2-O4-C5-C6 -74°; O4-C5-C6-C7 -175°; C5-C6-C7-O8 37°; C6-C7-O9-H20 -179°,0.38
3,C1-C2-O4-C5 178°; C2-O4-C5-C6 -93°; O4-C5-C6-C7 67°; C5-C6-C7-O8 -97°; C6-C7-O9-H20 -175°,0.63
4,C1-C2-O4-C5 -176°; C2-O4-C5-C6 91°; O4-C5-C6-C7 -58°; C5-C6-C7-O8 88°; C6-C7-O9-H20 173°,0.64
5,C1-C2-O4-C5 -178°; C2-O4-C5-C6 178°; O4-C5-C6-C7 -65°; C5-C6-C7-O8 -28°; C6-C7-O9-H20 179°,1.61

C=C[C@@H](C[C@H](C=C)c1ccc(C)cc1)OC(C)=O

conformer,shape,ΔE (kcal/mol)
1,C1-C2-C3-C4 -120°; C2-C3-C4-C5 66°; C3-C4-C5-C6 -161°; C4-C5-C6-C7 117°; C4-C5-C8-C9 54°,0.00
2,C1-C2-C3-C4 128°; C2-C3-C4-C5 180°; C3-C4-C5-C6 -178°; C4-C5-C6-C7 -3°; C4-C5-C8-C9 74°,0.04
3,C1-C2-C3-C4 127°; C2-C3-C4-C5 177°; C3-C4-C5-C6 178°; C4-C5-C6-C7 113°; C4-C5-C8-C9 62°,0.64
4,C1-C2-C3-C4 116°; C2-C3-C4-C5 -68°; C3-C4-C5-C6 -62°; C4-C5-C6-C7 121°; C4-C5-C8-C9 -122°,0.87
5,C1-C2-C3-C4 5°; C2-C3-C4-C5 177°; C3-C4-C5-C6 177°; C4-C5-C6-C7 114°; C4-C5-C8-C9 -117°,1.04

C=C[C@H](C[C@H](C=C)OC(C)=O)c1ccc(C)cc1

conformer,shape,ΔE (kcal/mol)
1,C1-C2-C3-C4 3°; C2-C3-C4-C5 -180°; C3-C4-C5-C6 -65°; C4-C5-C6-C7 117°; C4-C5-O8-C9 -82°,0.00
2,C1-C2-C3-C4 -114°; C2-C3-C4-C5 169°; C3-C4-C5-C6 -168°; C4-C5-C6-C7 121°; C4-C5-O8-C9 -126°,0.25
3,C1-C2-C3-C4 125°; C2-C3-C4-C5 159°; C3-C4-C5-C6 -177°; C4-C5-C6-C7 7°; C4-C5-O8-C9 -104°,0.54
4,C1-C2-C3-C4 -111°; C2-C3-C4-C5 66°; C3-C4-C5-C6 -173°; C4-C5-C6-C7 -115°; C4-C5-O8-C9 -146°,0.77
5,C1-C2-C3-C4 2°; C2-C3-C4-C5 177°; C3-C4-C5-C6 -71°; C4-C5-C6-C7 -10°; C4-C5-O8-C9 -156°,1.46

C=CO[C@@H](/C=C/C1CCC1)c1ccncc1

conformer,shape,ΔE (kcal/mol)
1,C1-C2-O3-C4 5°; C2-O3-C4-C5 163°; O3-C4-C5-C6 -122°; C5-C6-C7-C8 129°; O3-C4-C11-C12 161°,0.00
2,C1-C2-O3-C4 4°; C2-O3-C4-C5 165°; O3-C4-C5-C6 1°; C5-C6-C7-C8 130°; O3-C4-C11-C12 152°,0.37
3,C1-C2-O3-C4 -1°; C2-O3-C4-C5 77°; O3-C4-C5-C6 -130°; C5-C6-C7-C8 129°; O3-C4-C11-C12 174°,0.41
4,C1-C2-O3-C4 -180°; C2-O3-C4-C5 69°; O3-C4-C5-C6 -122°; C5-C6-C7-C8 127°; O3-C4-C11-C12 173°,1.16

CC(C)(C)[C@@H]1C[C@H](Cl)CCC1=O

conformer,shape,ΔE (kcal/mol)
1,C1-C2-C5-C6 -60°,0.00
2,C1-C2-C5-C6 -166°,2.83
3,C1-C2-C5-C6 67°,3.68

O/N=C\[C@@]1(OC(F)(F)F)CCCCN1

conformer,shape,ΔE (kcal/mol)
1,H15-O1-N2-C3 -13°; N2-C3-C4-O5 169°; C3-C4-O5-C6 -50°; C4-O5-C6-F7 87°; C3 on C4 equatorial; O5 on C4 axial; hydrogen bond O1-H···N14 1.85 Å,0.00
2,H15-O1-N2-C3 -178°; N2-C3-C4-O5 70°; C3-C4-O5-C6 -156°; C4-O5-C6-F7 -168°; C3 on C4 axial; O5 on C4 equatorial; hydrogen bond N14-H···O1 2.14 Å,3.54
3,H15-O1-N2-C3 -178°; N2-C3-C4-O5 65°; C3-C4-O5-C6 73°; C4-O5-C6-F7 -163°; C3 on C4 axial; O5 on C4 equatorial; hydrogen bond N14-H···O1 2.15 Å,3.63
4,H15-O1-N2-C3 179°; N2-C3-C4-O5 178°; C3-C4-O5-C6 -84°; C4-O5-C6-F7 159°,3.72
5,H15-O1-N2-C3 176°; N2-C3-C4-O5 -63°; C3-C4-O5-C6 -42°; C4-O5-C6-F7 86°; C3 on C4 axial; O5 on C4 equatorial,4.93